Calculated effects of one substituent (gas phase, 298.15 K, machine-learned potential, ±2 kJ/mol)

Bond dissociation enthalpy

substituent      molecule                          product                            bond dissociation enthalpy (kJ/mol)
isopropyl        C#CC(C)(C)CC(C)C                  C#CC([CH2])(C)CC(C)C + [H]         429
benzyl           C#CC(C)(C)CCc1ccccc1              C#CC([CH2])(C)CCc1ccccc1 + [H]     430
aminomethyl      C#CC(C)(C)CCN                     C#CC([CH2])(C)CCN + [H]            430
methyl           C#CC(C)(C)CC                      C#CC([CH2])(C)CC + [H]             430
hydroxy          C#CC(C)(C)CO                      C#CC([CH2])(C)CO + [H]             431
dimethylamino    C#CC(C)(C)CN(C)C                  C#CC([CH2])(C)CN(C)C + [H]         431
acetamido        C#CC(C)(C)CNC(C)=O                C#CC([CH2])(C)CNC(C)=O + [H]       431
methoxycarbonyl  C#CC(C)(C)CC(=O)OC                C#CC([CH2])(C)CC(=O)OC + [H]       431
acetyl           C#CC(C)(C)CC(C)=O                 C#CC([CH2])(C)CC(C)=O + [H]        431
carboxy          C#CC(C)(C)CC(=O)O                 C#CC([CH2])(C)CC(=O)O + [H]        431
amino            C#CC(C)(C)CN                      C#CC([CH2])(C)CN + [H]             431
cyclopropyl      C#CC(C)(C)CC1CC1                  C#CC([CH2])(C)CC1CC1 + [H]         432
hydroxymethyl    C#CC(C)(C)CCO                     C#CC([CH2])(C)CCO + [H]            432
tert-butyl       C#CC(C)(C)CC(C)(C)C               C#CC([CH2])(C)CC(C)(C)C + [H]      432
H                tert-butylacetylene, C#CC(C)(C)C  C#CC([CH2])(C)C + [H]              432
vinyl            C#CC(C)(C)CC=C                    C#CC([CH2])(C)CC=C + [H]           432
phenyl           C#CC(C)(C)Cc1ccccc1               C#CC([CH2])(C)Cc1ccccc1 + [H]      432
methoxy          C#CC(C)(C)COC                     C#CC([CH2])(C)COC + [H]            432
trifluoromethyl  C#CC(C)(C)CC(F)(F)F               C#CC([CH2])(C)CC(F)(F)F + [H]      432
ethyl            C#CC(C)(C)CCC                     C#CC([CH2])(C)CCC + [H]            432
ethynyl          C#CCC(C)(C)C#C                    C#CCC([CH2])(C)C#C + [H]           432
fluoro           C#CC(C)(C)CF                      C#CC([CH2])(C)CF + [H]             432
formyl           C#CC(C)(C)CC=O                    C#CC([CH2])(C)CC=O + [H]           433
carbamoyl        C#CC(C)(C)CC(N)=O                 C#CC([CH2])(C)CC(N)=O + [H]        433
acetoxy          C#CC(C)(C)COC(C)=O                C#CC([CH2])(C)COC(C)=O + [H]       433
methylthio       C#CC(C)(C)CSC                     C#CC([CH2])(C)CSC + [H]            433
methylsulfonyl   C#CC(C)(C)CS(C)(=O)=O             C#CC([CH2])(C)CS(C)(=O)=O + [H]    433
bromo            C#CC(C)(C)CBr                     C#CC([CH2])(C)CBr + [H]            433
mercapto         C#CC(C)(C)CS                      C#CC([CH2])(C)CS + [H]             433
cyano            C#CC(C)(C)CC#N                    C#CC([CH2])(C)CC#N + [H]           433
nitro            C#CC(C)(C)C[N+](=O)[O-]           C#CC([CH2])(C)C[N+](=O)[O-] + [H]  433
chloro           C#CC(C)(C)CCl                     C#CC([CH2])(C)CCl + [H]            433

Deprotonation enthalpy

substituent      molecule                         product                          deprotonation enthalpy (kJ/mol)
nitro            COC(=O)c1ccc([N+](=O)[O-])[nH]1  COC(=O)c1ccc([N+](=O)[O-])[n-]1  1377
methylsulfonyl   COC(=O)c1ccc(S(C)(=O)=O)[nH]1    COC(=O)c1ccc(S(C)(=O)=O)[n-]1    1384
cyano            COC(=O)c1ccc(C#N)[nH]1           COC(=O)c1ccc(C#N)[n-]1           1386
carboxy          COC(=O)c1ccc(C(=O)O)[nH]1        COC(=O)c1ccc(C(=O)O)[n-]1        1389
trifluoromethyl  COC(=O)c1ccc(C(F)(F)F)[nH]1      COC(=O)c1ccc(C(F)(F)F)[n-]1      1401
carbamoyl        COC(=O)c1ccc(C(N)=O)[nH]1        COC(=O)c1ccc(C(N)=O)[n-]1        1408
formyl           COC(=O)c1ccc(C=O)[nH]1           COC(=O)c1ccc(C=O)[n-]1           1408
acetoxy          COC(=O)c1ccc(OC(C)=O)[nH]1       COC(=O)c1ccc(OC(C)=O)[n-]1       1412
bromo            COC(=O)c1ccc(Br)[nH]1            COC(=O)c1ccc(Br)[n-]1            1414
acetyl           COC(=O)c1ccc(C(C)=O)[nH]1        COC(=O)c1ccc(C(C)=O)[n-]1        1417
fluoro           COC(=O)c1ccc(F)[nH]1             COC(=O)c1ccc(F)[n-]1             1417
chloro           COC(=O)c1ccc(Cl)[nH]1            COC(=O)c1ccc(Cl)[n-]1            1417
acetamido        COC(=O)c1ccc(NC(C)=O)[nH]1       COC(=O)c1ccc(NC(C)=O)[n-]1       1426
hydroxymethyl    COC(=O)c1ccc(CO)[nH]1            COC(=O)c1ccc(CO)[n-]1            1429
methoxycarbonyl  COC(=O)c1ccc(C(=O)OC)[nH]1       COC(=O)c1ccc(C(=O)OC)[n-]1       1429
phenyl           COC(=O)c1ccc(-c2ccccc2)[nH]1     COC(=O)c1ccc(-c2ccccc2)[n-]1     1431
ethynyl          C#Cc1ccc(C(=O)OC)[nH]1           C#Cc1ccc(C(=O)OC)[n-]1           1432
hydroxy          COC(=O)c1ccc(O)[nH]1             COC(=O)c1ccc(O)[n-]1             1433
mercapto         COC(=O)c1ccc(S)[nH]1             COC(=O)c1ccc(S)[n-]1             1435
methylthio       COC(=O)c1ccc(SC)[nH]1            COC(=O)c1ccc(SC)[n-]1            1436
methoxy          COC(=O)c1ccc(OC)[nH]1            COC(=O)c1ccc(OC)[n-]1            1442
vinyl            C=Cc1ccc(C(=O)OC)[nH]1           C=Cc1ccc(C(=O)OC)[n-]1           1444
benzyl           COC(=O)c1ccc(Cc2ccccc2)[nH]1     COC(=O)c1ccc(Cc2ccccc2)[n-]1     1448
aminomethyl      COC(=O)c1ccc(CN)[nH]1            COC(=O)c1ccc(CN)[n-]1            1451
dimethylamino    COC(=O)c1ccc(N(C)C)[nH]1         COC(=O)c1ccc(N(C)C)[n-]1         1452
amino            COC(=O)c1ccc(N)[nH]1             COC(=O)c1ccc(N)[n-]1             1454
tert-butyl       COC(=O)c1ccc(C(C)(C)C)[nH]1      COC(=O)c1ccc(C(C)(C)C)[n-]1      1454
cyclopropyl      COC(=O)c1ccc(C2CC2)[nH]1         COC(=O)c1ccc(C2CC2)[n-]1         1455
isopropyl        COC(=O)c1ccc(C(C)C)[nH]1         COC(=O)c1ccc(C(C)C)[n-]1         1457
ethyl            CCc1ccc(C(=O)OC)[nH]1            CCc1ccc(C(=O)OC)[n-]1            1461
H                COC(=O)c1ccc[nH]1                COC(=O)c1ccc[n-]1                1462
methyl           COC(=O)c1ccc(C)[nH]1             COC(=O)c1ccc(C)[n-]1             1465

substituent      molecule                      product                           deprotonation enthalpy (kJ/mol)
carboxy          CC(C)CC(=O)CC(=O)O            CC(C)CC(=O)[CH-]C(=O)O            1378
azidocarbonyl    CC(C)CC(=O)CC(=O)N=[N+]=[N-]  CC(C)CC(=O)[CH-]C(=O)N=[N+]=[N-]  1379
peroxycarboxy    CC(C)CC(=O)CC(=O)OO           CC(C)CC(=O)[CH-]C(=O)OO           1384
nitro            CC(C)CC(=O)C[N+](=O)[O-]      CC(C)CC(=O)[CH-][N+](=O)[O-]      1384
cyano            CC(C)CC(=O)CC#N               CC(C)CC(=O)[CH-]C#N               1405
formyl           CC(C)CC(=O)CC=O               CC(C)CC(=O)[CH-]C=O               1406
carbamoyl        CC(C)CC(=O)CC(N)=O            CC(C)CC(=O)[CH-]C(N)=O            1419
acetyl           CC(=O)CC(=O)CC(C)C            CC(=O)[CH-]C(=O)CC(C)C            1421
methylsulfonyl   CC(C)CC(=O)CS(C)(=O)=O        CC(C)CC(=O)[CH-]S(C)(=O)=O        1422
methoxycarbonyl  COC(=O)CC(=O)CC(C)C           COC(=O)[CH-]C(=O)CC(C)C           1428
4-chlorophenyl   CC(C)CC(=O)Cc1ccc(Cl)cc1      CC(C)CC(=O)[CH-]c1ccc(Cl)cc1      1445
4-fluorophenyl   CC(C)CC(=O)Cc1ccc(F)cc1       CC(C)CC(=O)[CH-]c1ccc(F)cc1       1449
trifluoromethyl  CC(C)CC(=O)CC(F)(F)F          CC(C)CC(=O)[CH-]C(F)(F)F          1453
ethynyl          C#CCC(=O)CC(C)C               C#C[CH-]C(=O)CC(C)C               1456
diazomethyl      CC(C)CC(=O)CC=[N+]=[N-]       CC(C)CC(=O)[CH-]C=[N+]=[N-]       1461
phenyl           CC(C)CC(=O)Cc1ccccc1          CC(C)CC(=O)[CH-]c1ccccc1          1464
acetamido        CC(=O)NCC(=O)CC(C)C           CC(=O)N[CH-]C(=O)CC(C)C           1470
vinyl            C=CCC(=O)CC(C)C               C=C[CH-]C(=O)CC(C)C               1473
mercapto         CC(C)CC(=O)CS                 CC(C)CC(=O)[CH-]S                 1481
bromo            CC(C)CC(=O)CBr                CC(C)CC(=O)[CH-]Br                1481
chloro           CC(C)CC(=O)CCl                CC(C)CC(=O)[CH-]Cl                1485
methylthio       CSCC(=O)CC(C)C                CS[CH-]C(=O)CC(C)C                1486
hydroxymethyl    CC(C)CC(=O)CCO                CC(C)CC(=O)[CH-]CO                1497
acetoxy          CC(=O)OCC(=O)CC(C)C           CC(=O)O[CH-]C(=O)CC(C)C           1500
benzyl           CC(C)CC(=O)CCc1ccccc1         CC(C)CC(=O)[CH-]Cc1ccccc1         1503
hydroxy          CC(C)CC(=O)CO                 CC(C)CC(=O)[CH-]O                 1507
allyl            C=CCCC(=O)CC(C)C              C=CC[CH-]C(=O)CC(C)C              1511
tert-butyl       CC(C)CC(=O)CC(C)(C)C          CC(C)CC(=O)[CH-]C(C)(C)C          1513
fluoro           CC(C)CC(=O)CF                 CC(C)CC(=O)[CH-]F                 1517
cyclopropyl      CC(C)CC(=O)CC1CC1             CC(C)CC(=O)[CH-]C1CC1             1518
aminomethyl      CC(C)CC(=O)CCN                CC(C)CC(=O)[CH-]CN                1518
methoxy          COCC(=O)CC(C)C                CO[CH-]C(=O)CC(C)C                1518
amino            CC(C)CC(=O)CN                 CC(C)CC(=O)[CH-]N                 1519
dimethylamino    CC(C)CC(=O)CN(C)C             CC(C)CC(=O)[CH-]N(C)C             1521
isopropyl        CC(C)CC(=O)CC(C)C             CC(C)[CH-]C(=O)CC(C)C             1521
ethyl            CCCC(=O)CC(C)C                CC[CH-]C(=O)CC(C)C                1525
methyl           CCC(=O)CC(C)C                 C[CH-]C(=O)CC(C)C                 1532
H                CC(=O)CC(C)C                  [CH2-]C(=O)CC(C)C                 1534